# Computed bond strengths (isolated molecules, 298.15 K, some bonds left out, ±0.5 kcal/mol)

## CC(C)c1nccc(CC#N)n1

| bond | radicals formed | bond dissociation enthalpy (kcal/mol) |
| --- | --- | --- |
| C-H | CC(C)c1nc[c]c(CC#N)n1 + hydrogen atom, [H] | 115.6 |
| C-C | [CH2]c1ccnc(C(C)C)n1 + [C]#N | 109.7 |
| C-H | CC(C)c1n[c]cc(CC#N)n1 + hydrogen atom, [H] | 106.6 |
| C-H | [CH2]C(C)c1nccc(CC#N)n1 + hydrogen atom, [H] | 102.5 |
| C-C | isopropyl radical, C[CH]C + N#CCc1ccn[c]n1 | 101.2 |
| C-C | CC(C)c1n[c]ccn1 + [CH2]C#N | 91.2 |
| C-H | CC(C)c1nccc([CH]C#N)n1 + hydrogen atom, [H] | 85.8 |
| C-C | methyl radical, [CH3] + C[CH]c1nccc(CC#N)n1 | 78.0 |

## CC(C)c1nccc([N+](=O)[O-])n1

| bond | radicals formed | bond dissociation enthalpy (kcal/mol) |
| --- | --- | --- |
| C-H | CC(C)c1nc[c]c([N+](=O)[O-])n1 + hydrogen atom, [H] | 116.9 |
| C-H | CC(C)c1n[c]cc([N+](=O)[O-])n1 + hydrogen atom, [H] | 107.7 |
| C-C | isopropyl radical, C[CH]C + O=[N+]([O-])c1ccn[c]n1 | 103.1 |
| C-H | [CH2]C(C)c1nccc([N+](=O)[O-])n1 + hydrogen atom, [H] | 102.6 |
| C-H | C[C](C)c1nccc([N+](=O)[O-])n1 + hydrogen atom, [H] | 84.9 |
| C-C | methyl radical, [CH3] + C[CH]c1nccc([N+](=O)[O-])n1 | 77.5 |
| C-N | CC(C)c1n[c]ccn1 + O=[N+][O-] | 63.8 |

## CC(C)c1ncccn1

| bond | radicals formed | bond dissociation enthalpy (kcal/mol) |
| --- | --- | --- |
| C-H | CC(C)c1nc[c]cn1 + hydrogen atom, [H] | 114.5 |
| C-H | CC(C)c1n[c]ccn1 + hydrogen atom, [H] | 105.9 |
| C-H | [CH2]C(C)c1ncccn1 + hydrogen atom, [H] | 102.4 |
| C-C | isopropyl radical, C[CH]C + [c]1ncccn1 | 100.4 |
| C-H | C[C](C)c1ncccn1 + hydrogen atom, [H] | 85.8 |
| C-C | methyl radical, [CH3] + C[CH]c1ncccn1 | 77.9 |